Tautomers (computed, gas phase, 298.15 K, ±0.4 kcal/mol):

tautomer A: tautomer B | ΔH (A to B) (kcal/mol) | ΔG (A to B) (kcal/mol) | B at equilibrium (%)
CC(=O)NCN(C)C=O: C=C(O)NCN(C)C=O | 25.7 | 27.2 | <1
CC(=O)NCN(C)C=O: CC(O)=NCN(C)C=O | 10.5 | 12.0 | <1